Calculated conformers (gas phase, atoms numbered as in the SMILES, hydrogens last, ±0.1 kcal/mol)

FC/C=C(\c1cccs1)C1CC1:

| conformer | shape | energy above the lowest (kcal/mol) |
| --- | --- | --- |
| 1 | F1-C2-C3-C4 91°; C3-C4-C5-C6 -36°; C3-C4-C10-C11 -23° | 0.00 |
| 2 | F1-C2-C3-C4 -91°; C3-C4-C5-C6 38°; C3-C4-C10-C11 -30° | 1.03 |
| 3 | F1-C2-C3-C4 -126°; C3-C4-C5-C6 101°; C3-C4-C10-C11 -145° | 1.06 |

COC[C@H]1CC(=O)N1:

| conformer | shape | energy above the lowest (kcal/mol) |
| --- | --- | --- |
| 1 | C1-O2-C3-C4 179°; O2-C3-C4-C5 -166° | 0.00 |
| 2 | C1-O2-C3-C4 -178°; O2-C3-C4-C5 74° | 0.98 |
| 3 | C1-O2-C3-C4 179°; O2-C3-C4-C5 -46° | 1.46 |
| 4 | C1-O2-C3-C4 -81°; O2-C3-C4-C5 -163° | 1.55 |

17
COC[C@H]1CC(=O)N1 conformer 1, 0.00 kcal/mol
C 2.7174 0.7284 0.1721
O 1.4071 0.6050 0.6785
C 0.4621 0.4609 -0.3550
C -0.8938 0.2998 0.2752
C -2.0099 -0.2005 -0.6721
C -2.0231 -1.4685 0.2006
O -2.6193 -2.5115 0.1957
N -1.0600 -0.9475 1.0209
H 2.8117 1.6155 -0.4611
H 2.9959 -0.1526 -0.4132
H 3.3869 0.8215 1.0215
H 0.6938 -0.4234 -0.9629
H 0.4687 1.3413 -1.0107
H -1.1491 1.1821 0.8613
H -2.9371 0.3636 -0.6477
H -1.7002 -0.3782 -1.6996
H -0.5512 -1.3359 1.7965

17
COC[C@H]1CC(=O)N1 conformer 2, 0.98 kcal/mol
C -2.6503 -0.7364 0.6118
O -1.5884 -0.3764 -0.2426
C -0.3375 -0.6171 0.3517
C 0.7242 -0.1660 -0.6193
C 0.9089 1.3627 -0.7614
C 2.3310 1.1281 -0.2307
O 3.3079 1.7989 -0.0394
N 2.0807 -0.2134 -0.0667
H -2.6102 -1.8003 0.8631
H -3.5759 -0.5271 0.0844
H -2.6229 -0.1558 1.5384
H -0.2336 -0.0580 1.2906
H -0.2193 -1.6844 0.5811
H 0.6174 -0.6854 -1.5713
H 0.8817 1.7477 -1.7761
H 0.2737 1.9614 -0.1138
H 2.7127 -0.9786 0.1003

17
COC[C@H]1CC(=O)N1 conformer 3, 1.46 kcal/mol
C 1.5897 1.2873 -1.5116
O 0.5237 0.7033 -0.7989
C 0.9700 -0.3005 0.0746
C -0.2075 -0.8762 0.8255
C -1.2086 0.1502 1.4124
C -2.2064 -0.4163 0.3926
O -3.3270 -0.1619 0.0454
N -1.3063 -1.3743 -0.0062
H 1.1633 2.0238 -2.1853
H 2.2934 1.7801 -0.8340
H 2.1316 0.5363 -2.0941
H 1.4817 -1.0934 -0.4877
H 1.6877 0.1061 0.7994
H 0.1539 -1.6182 1.5382
H -1.4895 -0.0088 2.4492
H -0.9526 1.1887 1.2283
H -1.2971 -1.9262 -0.8480

17
COC[C@H]1CC(=O)N1 conformer 4, 1.55 kcal/mol
C -1.1685 -1.6531 -1.6478
O -0.0896 -1.6802 -0.7373
C -0.3054 -0.8660 0.3963
C -0.0140 0.5905 0.1146
C 0.1819 1.4743 1.3699
C 1.6507 1.5785 0.9227
O 2.6513 2.0748 1.3638
N 1.3885 0.8559 -0.2121
H -0.9081 -2.3143 -2.4685
H -2.0866 -2.0114 -1.1740
H -1.3466 -0.6511 -2.0461
H -1.3331 -0.9788 0.7625
H 0.3805 -1.2227 1.1653
H -0.7022 1.0027 -0.6230
H -0.3516 2.4198 1.3703
H 0.0490 0.9633 2.3208
H 2.0038 0.4179 -0.8774

CS(=O)(=O)N1CCC(F)CC1:

| conformer | shape | energy above the lowest (kcal/mol) |
| --- | --- | --- |
| 1 | C1-S2-N5-C6 70°; S2 on N5 equatorial; F9 on C8 axial | 0.00 |
| 2 | C1-S2-N5-C6 71°; S2 on N5 equatorial; F9 on C8 equatorial | 1.10 |
| 3 | C1-S2-N5-C6 -143°; S2 on N5 equatorial; F9 on C8 axial | 2.13 |
| 4 | C1-S2-N5-C6 79°; S2 on N5 axial; F9 on C8 equatorial | 2.37 |
| 5 | C1-S2-N5-C6 76° | 6.72 |